**Geometry (computed, isolated molecules, Å, at the energy minimum)**

**CC[C@@H]1C=C[C@@H](Cl)C=C1, C8H11Cl**

Rotational constants (GHz): 3.333, 0.770, 0.724

20
CC[C@@H]1C=C[C@@H](Cl)C=C1
C 1.594 -1.536 -0.255
C 1.854 -0.059 -0.515
C 0.621 0.833 -0.280
C 0.179 0.788 1.148
C -1.050 0.458 1.544
C -2.134 0.099 0.589
Cl -3.537 1.236 0.840
C -1.722 0.156 -0.841
C -0.489 0.489 -1.223
H 1.283 -1.702 0.776
H 2.491 -2.125 -0.437
H 0.804 -1.913 -0.904
H 2.191 0.084 -1.543
H 2.661 0.295 0.131
H 0.936 1.861 -0.499
H 0.925 1.034 1.895
H -1.309 0.449 2.594
H -2.563 -0.871 0.833
H -2.483 -0.080 -1.573
H -0.251 0.505 -2.280

**CC[C@@H]1C=C[C@@H](NC(C)=O)C=C1, C10H15NO**

Rotational constants (GHz): 2.443, 0.439, 0.427

27
CC[C@@H]1C=C[C@@H](NC(C)=O)C=C1
C 1.469 -3.010 -0.769
C 0.003 -3.241 -0.433
C -0.743 -1.958 -0.015
C -0.769 -0.958 -1.130
C -0.263 0.272 -1.044
C 0.368 0.822 0.202
N -0.288 2.062 0.608
C 0.115 3.271 0.130
C -0.755 4.444 0.508
O 1.114 3.403 -0.557
C 0.338 -0.152 1.340
C -0.167 -1.381 1.242
H 2.011 -2.615 0.089
H 1.947 -3.940 -1.072
H 1.575 -2.294 -1.584
H -0.082 -3.968 0.378
H -0.511 -3.671 -1.295
H -1.776 -2.261 0.195
H -1.215 -1.285 -2.063
H -0.299 0.945 -1.891
H 1.397 1.115 -0.016
H -1.192 1.991 1.040
H -1.268 4.794 -0.385
H -0.116 5.248 0.863
H -1.492 4.200 1.270
H 0.750 0.197 2.279
H -0.150 -2.031 2.109